## Torsional profiles, computed (isolated molecules, the rest relaxed at each angle, atoms numbered as in the SMILES, hydrogens last, from a machine-learned potential, ±0.1 kcal/mol)

### CS[C@@H]1NC(=O)[C@@H]1C(C)=O

| C1-S2-C3-N4 angle (degrees) | energy (kcal/mol) |
| --- | --- |
| 0 | 4.8 |
| 30 | 3.3 |
| 60 | 1.8 |
| 90 | 5.7 |
| 120 | 7.8 |
| 150 | 4.4 |
| 180 | 0.0 |
| 210 | 1.3 |
| 240 | 2.9 |
| 270 | 2.5 |
| 300 | 2.3 |
| 330 | 4.1 |

### N#C[C@@H]1C[C@@H]1c1ccco1

| C4-C5-C6-C7 angle (degrees) | energy (kcal/mol) |
| --- | --- |
| 0 | 0.2 |
| 30 | 0.1 |
| 60 | 1.3 |
| 90 | 3.4 |
| 120 | 2.1 |
| 150 | 0.5 |
| 180 | 0.3 |
| 210 | 1.0 |
| 240 | 0.7 |
| 270 | 0.6 |
| 300 | 0.9 |
| 330 | 0.7 |

### C=C/C=N/C=O

| C1-C2-C3-N4 angle (degrees) | energy (kcal/mol) |
| --- | --- |
| 0 | 3.4 |
| 30 | 4.1 |
| 60 | 4.9 |
| 90 | 7.2 |
| 120 | 5.3 |
| 150 | 1.2 |
| 180 | 0.9 |
| 210 | 1.2 |
| 240 | 5.3 |
| 270 | 7.2 |
| 300 | 4.9 |
| 330 | 4.1 |

### CC#C[C@@H](O)Cl

| C3-C4-O5-H11 angle (degrees) | energy (kcal/mol) |
| --- | --- |
| 0 | 2.0 |
| 30 | 0.3 |
| 60 | 0.2 |
| 90 | 1.8 |
| 120 | 3.1 |
| 150 | 2.3 |
| 180 | 1.3 |
| 210 | 2.1 |
| 240 | 3.9 |
| 270 | 4.5 |
| 300 | 4.0 |
| 330 | 3.3 |

### O=[N+]([O-])c1cncs1

| O1-N2-C4-C5 angle (degrees) | energy (kcal/mol) |
| --- | --- |
| 0 | 0.0 |
| 30 | 1.4 |
| 60 | 4.7 |
| 90 | 6.9 |
| 120 | 4.6 |
| 150 | 1.3 |
| 180 | 0.0 |
| 210 | 1.3 |
| 240 | 4.6 |
| 270 | 6.9 |
| 300 | 4.7 |
| 330 | 1.4 |

### C/C(C=O)=C/c1ccco1

| C2-C5-C6-C7 angle (degrees) | energy (kcal/mol) |
| --- | --- |
| 0 | 1.7 |
| 30 | 0.9 |
| 60 | 2.1 |
| 90 | 4.2 |
| 120 | 3.2 |
| 150 | 1.0 |
| 180 | 0.0 |
| 210 | 1.0 |
| 240 | 3.2 |
| 270 | 4.2 |
| 300 | 2.1 |
| 330 | 0.9 |